Enthalpies of homolysis (computed, isolated molecules, 298.15 K, from a machine-learned potential, ±0.02 eV)

CS(=O)(=O)C1COC(CN)C1

bond: radicals formed; enthalpy of homolysis (eV)
C-S: methyl radical, [CH3] + NCC1CC([S](=O)=O)CO1; 3.135
C-S: C[S](=O)=O + NCC1C[CH]CO1; 3.121
C-C: CS(=O)(=O)C1C[CH]OC1 + [CH2]N; 3.527
C-N: [CH2]C1CC(S(C)(=O)=O)CO1 + amino radical, [NH2]; 3.847
C-H: [CH2]S(=O)(=O)C1COC(CN)C1 + hydrogen atom, [H]; 4.524
C-H: CS(=O)(=O)[C]1COC(CN)C1 + hydrogen atom, [H]; 4.290
C-H: CS(=O)(=O)C1[CH]OC(CN)C1 + hydrogen atom, [H]; 4.086
C-H: CS(=O)(=O)C1CO[C](CN)C1 + hydrogen atom, [H]; 4.100
C-H: CS(=O)(=O)C1COC([CH]N)C1 + hydrogen atom, [H]; 4.022
N-H: CS(=O)(=O)C1COC(C[NH])C1 + hydrogen atom, [H]; 4.368
C-H: CS(=O)(=O)C1[CH]C(CN)OC1 + hydrogen atom, [H]; 4.272

CS(=O)(=O)C1COC(CO)C1

C-S: methyl radical, [CH3] + O=[S](=O)C1COC(CO)C1; 3.138
C-S: C[S](=O)=O + OCC1C[CH]CO1; 3.065
C-C: CS(=O)(=O)C1C[CH]OC1 + [CH2]O; 3.689
C-O: [CH2]C1CC(S(C)(=O)=O)CO1 + hydroxyl radical, [OH]; 4.194
C-H: [CH2]S(=O)(=O)C1COC(CO)C1 + hydrogen atom, [H]; 4.553
C-H: CS(=O)(=O)[C]1COC(CO)C1 + hydrogen atom, [H]; 4.269
C-H: CS(=O)(=O)C1[CH]OC(CO)C1 + hydrogen atom, [H]; 4.053
C-H: CS(=O)(=O)C1CO[C](CO)C1 + hydrogen atom, [H]; 4.083
C-H: CS(=O)(=O)C1COC([CH]O)C1 + hydrogen atom, [H]; 4.131
O-H: CS(=O)(=O)C1COC(C[O])C1 + hydrogen atom, [H]; 4.623
C-H: CS(=O)(=O)C1[CH]C(CO)OC1 + hydrogen atom, [H]; 4.213

CS(=O)(=O)C1COC(Cl)C1

C-S: methyl radical, [CH3] + O=[S](=O)C1COC(Cl)C1; 3.140
C-S: C[S](=O)=O + ClC1C[CH]CO1; 3.009
C-Cl: CS(=O)(=O)C1C[CH]OC1 + chlorine atom, [Cl]; 3.590
C-H: [CH2]S(=O)(=O)C1COC(Cl)C1 + hydrogen atom, [H]; 4.524
C-H: CS(=O)(=O)[C]1COC(Cl)C1 + hydrogen atom, [H]; 4.250
C-H: CS(=O)(=O)C1[CH]OC(Cl)C1 + hydrogen atom, [H]; 4.158
C-H: CS(=O)(=O)C1CO[C](Cl)C1 + hydrogen atom, [H]; 4.182
C-H: CS(=O)(=O)C1[CH]C(Cl)OC1 + hydrogen atom, [H]; 4.242

CS(=O)(=O)C1COC(N)C1

C-S: methyl radical, [CH3] + NC1CC([S](=O)=O)CO1; 3.118
C-S: C[S](=O)=O + NC1C[CH]CO1; 3.053
C-N: CS(=O)(=O)C1C[CH]OC1 + amino radical, [NH2]; 3.824
C-H: [CH2]S(=O)(=O)C1COC(N)C1 + hydrogen atom, [H]; 4.500
C-H: CS(=O)(=O)[C]1COC(N)C1 + hydrogen atom, [H]; 4.257
C-H: CS(=O)(=O)C1[CH]OC(N)C1 + hydrogen atom, [H]; 3.972
C-H: CS(=O)(=O)C1CO[C](N)C1 + hydrogen atom, [H]; 4.076
N-H: CS(=O)(=O)C1COC([NH])C1 + hydrogen atom, [H]; 4.488
C-H: CS(=O)(=O)C1[CH]C(N)OC1 + hydrogen atom, [H]; 4.249

CS(=O)(=O)C1COC(O)C1

C-S: methyl radical, [CH3] + O=[S](=O)C1COC(O)C1; 3.134
C-S: C[S](=O)=O + OC1C[CH]CO1; 3.065
C-O: CS(=O)(=O)C1C[CH]OC1 + hydroxyl radical, [OH]; 4.304
C-H: [CH2]S(=O)(=O)C1COC(O)C1 + hydrogen atom, [H]; 4.544
C-H: CS(=O)(=O)[C]1COC(O)C1 + hydrogen atom, [H]; 4.270
C-H: CS(=O)(=O)C1[CH]OC(O)C1 + hydrogen atom, [H]; 3.968
C-H: CS(=O)(=O)C1CO[C](O)C1 + hydrogen atom, [H]; 4.256
O-H: CS(=O)(=O)C1COC([O])C1 + hydrogen atom, [H]; 4.663
C-H: CS(=O)(=O)C1[CH]C(O)OC1 + hydrogen atom, [H]; 4.314

CS(=O)(=O)C1COC(S(C)(=O)=O)C1

C-S: methyl radical, [CH3] + CS(=O)(=O)C1CC([S](=O)=O)CO1; 3.158
C-S: C[S](=O)=O + CS(=O)(=O)C1C[CH]CO1; 3.035
C-S: CS(=O)(=O)C1C[CH]OC1 + C[S](=O)=O; 2.936
C-S: CS(=O)(=O)C1COC([S](=O)=O)C1 + methyl radical, [CH3]; 3.091
C-H: [CH2]S(=O)(=O)C1COC(S(C)(=O)=O)C1 + hydrogen atom, [H]; 4.524
C-H: CS(=O)(=O)[C]1COC(S(C)(=O)=O)C1 + hydrogen atom, [H]; 4.216
C-H: CS(=O)(=O)C1[CH]OC(S(C)(=O)=O)C1 + hydrogen atom, [H]; 4.152
C-H: CS(=O)(=O)[C]1CC(S(C)(=O)=O)CO1 + hydrogen atom, [H]; 4.123
C-H: [CH2]S(=O)(=O)C1CC(S(C)(=O)=O)CO1 + hydrogen atom, [H]; 4.546
C-H: CS(=O)(=O)C1[CH]C(S(C)(=O)=O)OC1 + hydrogen atom, [H]; 4.238

CS(=O)(=O)C1COC(S)C1

C-S: methyl radical, [CH3] + O=[S](=O)C1COC(S)C1; 3.129
C-S: C[S](=O)=O + SC1C[CH]CO1; 3.033
C-S: CS(=O)(=O)C1C[CH]OC1 + sulfanyl radical, [SH]; 3.095
C-H: [CH2]S(=O)(=O)C1COC(S)C1 + hydrogen atom, [H]; 4.513
C-H: CS(=O)(=O)[C]1COC(S)C1 + hydrogen atom, [H]; 4.254
C-H: CS(=O)(=O)C1[CH]OC(S)C1 + hydrogen atom, [H]; 4.120
C-H: CS(=O)(=O)C1CO[C](S)C1 + hydrogen atom, [H]; 3.998
S-H: CS(=O)(=O)C1COC([S])C1 + hydrogen atom, [H]; 3.829
C-H: CS(=O)(=O)C1[CH]C(S)OC1 + hydrogen atom, [H]; 4.197

CS(=O)(=O)C1COC(c2ccccc2)C1

C-S: methyl radical, [CH3] + O=[S](=O)C1COC(c2ccccc2)C1; 3.130
C-S: C[S](=O)=O + [CH]1COC(c2ccccc2)C1; 3.074
C-C: CS(=O)(=O)C1C[CH]OC1 + phenyl radical, [c]1ccccc1; 4.287
C-H: [CH2]S(=O)(=O)C1COC(c2ccccc2)C1 + hydrogen atom, [H]; 4.547
C-H: CS(=O)(=O)[C]1COC(c2ccccc2)C1 + hydrogen atom, [H]; 4.277
C-H: CS(=O)(=O)C1[CH]OC(c2ccccc2)C1 + hydrogen atom, [H]; 4.041
C-H: CS(=O)(=O)C1CO[C](c2ccccc2)C1 + hydrogen atom, [H]; 3.524
C-H: CS(=O)(=O)C1COC(c2[c]cccc2)C1 + hydrogen atom, [H]; 4.880
C-H: CS(=O)(=O)C1COC(c2c[c]ccc2)C1 + hydrogen atom, [H]; 4.886
C-H: CS(=O)(=O)C1COC(c2cc[c]cc2)C1 + hydrogen atom, [H]; 4.906
C-H: CS(=O)(=O)C1[CH]C(c2ccccc2)OC1 + hydrogen atom, [H]; 4.226